Calculated electron affinities of radicals (gas phase, 298.15 K, ±2 kJ/mol):

radical,anion,electron affinity (kJ/mol)
O=COc1cscc1[S],O=COc1cscc1[S-],263.0
[CH2]C(=O)OCC(N)=O,[CH2-]C(=O)OCC(N)=O,227.3
CC(=O)O[CH]C(N)=O,CC(=O)O[CH-]C(N)=O,161.4
CC(=O)OCC([NH])=O,CC(=O)OCC([NH-])=O,302.9
[CH2]C(=O)N(C)CCCO,[CH2-]C(=O)N(C)CCCO,192.5
CC(=O)N(C)CCC[O],CC(=O)N(C)CCC[O-],228.8